Proton affinities (computed, isolated molecules, 298.15 K, ±0.02 eV):

**CN(C)C=C(C#N)C1CC1**

ion formed: atom; proton affinity (eV)
- CN(C)C=C(C#[NH+])C1CC1: N; 9.388
- C[NH+](C)C=C(C#N)C1CC1: N; 9.331

**CN(C)C=C(CC#N)C1CC1**

- C[NH+](C)C=C(CC#N)C1CC1: N; 9.811
- CN(C)C=C(CC#[NH+])C1CC1: N; 8.634

**CN(C)C=C(CO)C1CC1**

- C[NH+](C)C=C(CO)C1CC1: N; 10.248

**COC(=O)C(=CC(F)F)C1CC1**

- COC(=[OH+])C(=CC(F)F)C1CC1: O; 8.693
- C[OH+]C(=O)C(=CC(F)F)C1CC1: O; 7.832

**COC(=O)C=C(CCl)C1CC1**

- COC(=[OH+])C=C(CCl)C1CC1: O; 9.000

**COC(=O)C=C(c1ccc([N+](=O)[O-])cc1)C1CC1**

- COC(=[OH+])C=C(c1ccc([N+](=O)[O-])cc1)C1CC1: O; 9.005

**COCC(=CC(C)C)C1CC1**

- C[OH+]CC(=CC(C)C)C1CC1: O; 8.799

**COCC(=CCC(=O)O)C1CC1**

- C[OH+]CC(=CCC(=O)O)C1CC1: O; 9.399
- COCC(=CCC(O)=[OH+])C1CC1: O; 9.340